## Computed effects of one substituent (isolated molecules, 298.15 K, ±0.02 eV)

### Bond dissociation enthalpy

substituent: molecule; product; bond dissociation enthalpy (eV)
- dimethylamino: CCCCc1cccc(N(C)C)c1; CCCCc1[c]c(N(C)C)ccc1 + [H]; 4.813
- cyclopropyl: CCCCc1cccc(C2CC2)c1; CCCCc1[c]c(C2CC2)ccc1 + [H]; 4.845
- vinyl: C=Cc1cccc(CCCC)c1; C=Cc1[c]c(CCCC)ccc1 + [H]; 4.886
- carboxy: CCCCc1cccc(C(=O)O)c1; CCCCc1[c]c(C(=O)O)ccc1 + [H]; 4.925
- bromo: CCCCc1cccc(Br)c1; CCCCc1[c]c(Br)ccc1 + [H]; 4.936

- acetyl: CC(=O)c1cccc(C(=O)CCO)c1; CC(=O)c1[c]ccc(C(=O)CCO)c1 + [H]; 4.860
- cyclopropyl: O=C(CCO)c1cccc(C2CC2)c1; O=C(CCO)c1cc[c]c(C2CC2)c1 + [H]; 4.867
- H: O=C(CCO)c1ccccc1; O=C(CCO)c1cc[c]cc1 + [H]; 4.895
- cyano: N#Cc1cccc(C(=O)CCO)c1; N#Cc1[c]ccc(C(=O)CCO)c1 + [H]; 4.977
- nitro: O=C(CCO)c1cccc([N+](=O)[O-])c1; O=C(CCO)c1cc[c]c([N+](=O)[O-])c1 + [H]; 5.022

### Deprotonation enthalpy

substituent: molecule; product; deprotonation enthalpy (eV)
- hydroxymethyl: N#CC(N)CCO; N#CC([NH-])CCO; 15.768
- cyanomethyl: N#CCCC(N)C#N; N#CCCC([NH-])C#N; 15.866
- ethynyl: C#CCC(N)C#N; C#CCC([NH-])C#N; 16.203
- phenyl: N#CC(N)Cc1ccccc1; N#CC([NH-])Cc1ccccc1; 16.287
- cyclopropyl: N#CC(N)CC1CC1; N#CC([NH-])CC1CC1; 16.376